**Computed reaction energies (gas phase, 298.15 K, ±0.8 kcal/mol)**

reaction	reaction enthalpy (kcal/mol)
CC(=O)NCCC(C)CN + chlorine, ClCl ⇌ CC(=O)NCCC(C)(Cl)CN + hydrogen chloride, Cl	-34.6
CC(=O)NCCC(C)CN + methane, C ⇌ CCCN + CCCNC(C)=O	5.7
FC(Cl)c1ccco1 + methane, C ⇌ 2-methylfuran, Cc1ccco1 + FCCl	1.8
FC(Cl)c1ccco1 + chlorine, ClCl ⇌ FC(Cl)(Cl)c1ccco1 + hydrogen chloride, Cl	-25.8
C#CC1(CO)CC2CNC(S(N)(=O)=O)CC21 + hydrogen, [H][H] ⇌ C#CC(CO)CC1CCC(S(N)(=O)=O)NC1	-29.6
C#CC1(CO)CC2CNC(S(N)(=O)=O)CC21 ⇌ C#CC1(C=O)CC2CNC(S(N)(=O)=O)CC21 + hydrogen, [H][H]	19.1
NCCC=Cc1cccc(C(F)(F)F)c1 + water, O ⇌ NCCC(O)Cc1cccc(C(F)(F)F)c1	-11.4
NCCC=Cc1cccc(C(F)(F)F)c1 + chlorine, ClCl ⇌ NCCC=Cc1cccc(C(F)(F)F)c1Cl + hydrogen chloride, Cl	-25.3